Conformers (computed, gas phase, atoms numbered as in the SMILES, hydrogens last, from a machine-learned potential, ±0.4 kJ/mol)

CC(C)[C@@H]1CC[C@@H](CCc2nnno2)CCN[C@@H]1Br:

conformer: shape | ΔE (kJ/mol)
1: C1-C2-C4-C5 171°; C6-C7-C8-C9 -56°; C7-C8-C9-C10 -55°; C8-C9-C10-N11 114° | 0.0
2: C1-C2-C4-C5 169°; C6-C7-C8-C9 -166°; C7-C8-C9-C10 59°; C8-C9-C10-N11 54° | 3.5
3: C1-C2-C4-C5 -63°; C6-C7-C8-C9 -55°; C7-C8-C9-C10 -55°; C8-C9-C10-N11 115° | 6.6
4: C1-C2-C4-C5 -66°; C6-C7-C8-C9 52°; C7-C8-C9-C10 61°; C8-C9-C10-N11 -112° | 10.7
5: C1-C2-C4-C5 -66°; C6-C7-C8-C9 -63°; C7-C8-C9-C10 -63°; C8-C9-C10-N11 -34° | 13.6

CS(=O)(=O)COC(=S)CS(C)(=O)=O:

1: C1-S2-C5-O6 -62°; S2-C5-O6-C7 -94°; C5-O6-C7-S8 -11°; O6-C7-C9-S10 -73°; C7-C9-S10-C11 -55° | 0.0
2: C1-S2-C5-O6 -71°; S2-C5-O6-C7 105°; C5-O6-C7-S8 5°; O6-C7-C9-S10 73°; C7-C9-S10-C11 -81° | 2.3
3: C1-S2-C5-O6 -62°; S2-C5-O6-C7 167°; C5-O6-C7-S8 7°; O6-C7-C9-S10 85°; C7-C9-S10-C11 77° | 9.2
4: C1-S2-C5-O6 -65°; S2-C5-O6-C7 -106°; C5-O6-C7-S8 -1°; O6-C7-C9-S10 87°; C7-C9-S10-C11 75° | 17.3